**Calculated enthalpies of isomers (isolated molecules, 298.15 K)**

C14H23FN4O4 (±4 kJ/mol):

| isomer | enthalpy above the lowest of these (kJ/mol) |
| --- | --- |
| NC(=O)N1[C@H]2CN[C@H](OC3(F)CCCCC3)C[C@H]2C[C@H]1[N+](=O)[O-] | 0.0 |
| C[C@H](CO[C@@H]1CCCO[C@H]1N(C)C)c1noc(F)c1N(N)C=O | 205.9 |

C12H16ClNOSi (±3 kJ/mol):

| isomer | enthalpy above the lowest of these (kJ/mol) |
| --- | --- |
| C[Si](C)(C)[C@H]1C(=O)N[C@@H]1c1ccc(Cl)cc1 | 0.0 |
| C[Si](C)(C)[C@H]1NC(=O)[C@@H]1c1ccc(Cl)cc1 | 26.2 |

C8H17NO (±0.8 kJ/mol):

| isomer | enthalpy above the lowest of these (kJ/mol) |
| --- | --- |
| CC(C)(C)[C@H](O)/C=C/CN | 0.0 |
| CC(C)(C)[C@H](O)/C=C\CN | 0.2 |

C13H15NO4 (±3 kJ/mol):

| isomer | enthalpy above the lowest of these (kJ/mol) |
| --- | --- |
| C=C[C@H](OC(=O)Cc1ccc(N)cc1)C(=O)OC | 0.0 |
| C=C[C@H](NC(C)=O)OC(=O)COc1ccccc1 | 21.8 |
| C=CCC(=O)O[C@H](C)Cc1ccc([N+](=O)[O-])cc1 | 248.8 |
| CC(C)/C=C/C(=O)OCc1ccc([N+](=O)[O-])cc1 | 251.9 |
| C=C[C@H](OC/C=C/OC)c1ccc([N+](=O)[O-])cc1 | 441.0 |

C5H12O2Si (±1.5 kJ/mol):

| isomer | enthalpy above the lowest of these (kJ/mol) |
| --- | --- |
| C[Si](C)(C)O/C=C\O | 0.0 |
| O=C(C[SiH3])CCCO | 171.6 |
| COCCC(=O)C[SiH3] | 214.8 |

C9H19N (±0.8 kJ/mol):

| isomer | enthalpy above the lowest of these (kJ/mol) |
| --- | --- |
| CC(C)(C)[C@H]1CCC[C@@H]1N | 0.0 |
| CC(C)(C)[C@H]1CCC[C@H]1N | 12.0 |